Reaction energies, calculated (isolated molecules, 298.15 K, ±3 kJ/mol)

| reaction | type | heat of reaction (kJ/mol) |
| --- | --- | --- |
| CC(=O)Oc1cnc(C(C)=O)cn1 + chlorine, ClCl → CC(=O)c1cnc(OC(=O)CCl)cn1 + hydrogen chloride, Cl | chlorination of a saturated carbon | -92 |
| CC(=O)Oc1cnc(C(C)=O)cn1 + chlorine, ClCl → CC(=O)Oc1cnc(C(C)=O)c(Cl)n1 + hydrogen chloride, Cl | chlorination of the aromatic ring | -103 |
| CC(=O)Oc1cnc(C(C)=O)cn1 + methanol, CO → COC(C)(O)c1cnc(OC(C)=O)cn1 | addition of methanol to the carbonyl group | -33 |
| CC(=O)Oc1cnc(C(C)=O)cn1 + nitric acid, O[N+](=O)[O-] → CC(=O)Oc1ncc(C(C)=O)nc1[N+](=O)[O-] + water, O | nitration of the aromatic ring with nitric acid | -99 |
| CC(=O)Oc1cnc(C(C)=O)cn1 + water, O → acetic acid, CC(=O)O + CC(=O)c1cnc(O)cn1 | hydrolysis of the C(=O)-O bond | -33 |
| CC(=O)Oc1cnc(C(C)=O)cn1 + hydroxylamine, NO → CC(=O)Oc1cnc(C(C)=NO)cn1 + water, O | oxime formation | -48 |
| CC(=O)Oc1cnc(C(C)=O)cn1 + hydrogen cyanide, C#N → CC(=O)Oc1cnc(C(C)(O)C#N)cn1 | addition of hydrogen cyanide to the carbonyl group | -36 |
| COC(=O)NCC#N + chlorine, ClCl → COC(=O)NC(Cl)C#N + hydrogen chloride, Cl | chlorination of a saturated carbon | -107 |
| COC(=O)NCC#N + methane, C → acetonitrile, CC#N + CNC(=O)OC | exchange of groups with methane | -5 |
| COC(=O)NCC#N + chlorine, ClCl → N#CCNC(=O)OCCl + hydrogen chloride, Cl | chlorination of a saturated carbon | -118 |
| COC(=O)NCC#N + water, O → methanol, CO + N#CCNC(=O)O | hydrolysis of the C(=O)-O bond | 19 |
| COC(=O)NCC#N + water, O → COC(=O)O + N#CCN | hydrolysis of the C(=O)-N bond | 23 |
| COC(=O)NCC#N + methane, C → hydrogen cyanide, C#N + CCNC(=O)OC | exchange of groups with methane | 20 |
| COC(=O)NCC#N + water, O → COC(=O)NCC(N)=O | addition of water to the C≡N bond | -94 |
| NC(C(=O)NCS)C1CC1 + water, O → NC(C(=O)O)C1CC1 + NCS | hydrolysis of the C(=O)-N bond | 34 |
| NC(C(=O)NCS)C1CC1 + hydrogen, [H][H] → CCCC(N)C(=O)NCS | opening of the three-membered ring with hydrogen | -144 |
| NC(C(=O)NCS)C1CC1 + methane, C → methylcyclopropane, CC1CC1 + NCC(=O)NCS | exchange of groups with methane | 26 |
| NC(C(=O)NCS)C1CC1 + chlorine, ClCl → NC(C(=O)NCS)C1CC1Cl + hydrogen chloride, Cl | chlorination of a saturated carbon | -115 |
| NC(C(=O)NCS)C1CC1 + chlorine, ClCl → NC(C(=O)NCS)C1(Cl)CC1 + hydrogen chloride, Cl | chlorination of a saturated carbon | -124 |
| NC(C(=O)NCS)C1CC1 + hydrogen, [H][H] → CC(C)C(N)C(=O)NCS | opening of the three-membered ring with hydrogen | -156 |
| NC(C(=O)NCS)C1CC1 + methane, C → CC(N)C1CC1 + O=CNCS | exchange of groups with methane | 44 |
| O=C(O)C(Br)CS + methylamine, CN → CNC(=O)C(Br)CS + water, O | condensation of the acid with methylamine | -42 |
| O=C(O)C(Br)CS → O=C(O)C=CS + hydrogen bromide, Br | loss of hydrogen bromide | 38 |
| O=C(O)C(Br)CS + chlorine, ClCl → O=C(O)C(Br)C(S)Cl + hydrogen chloride, Cl | chlorination of a saturated carbon | -105 |
| O=C(O)C(Br)CS + methane, C → CC(Br)C(=O)O + methanethiol, CS | exchange of groups with methane | 14 |
| O=C(O)C(Br)CS + methane, C → acetic acid, CC(=O)O + SCCBr | exchange of groups with methane | 0 |
| O=C(O)C(Br)CS → SCCBr + carbon dioxide, O=C=O | loss of carbon dioxide | -38 |
| O=C(O)C(Br)CS + chlorine, ClCl → O=C(O)C(Cl)(Br)CS + hydrogen chloride, Cl | chlorination of a saturated carbon | -97 |
| O=C(O)C(Br)CS + hydrogen chloride, Cl → O=C(O)C(Cl)CS + hydrogen bromide, Br | exchange of bromine for chlorine | 8 |
| CCCC=Cc1cccc(OC)c1 + hydrogen chloride, Cl → CCCC(Cl)Cc1cccc(OC)c1 | addition of hydrogen chloride to the C=C bond | -57 |
| CCCC=Cc1cccc(OC)c1 + water, O → CCCCC(O)c1cccc(OC)c1 | addition of water to the C=C bond | -31 |
| CCCC=Cc1cccc(OC)c1 + nitric acid, O[N+](=O)[O-] → CCCC=Cc1ccc([N+](=O)[O-])c(OC)c1 + water, O | nitration of the aromatic ring with nitric acid | -106 |
| CCCC=Cc1cccc(OC)c1 + chlorine, ClCl → COc1cccc(C=CCCCCl)c1 + hydrogen chloride, Cl | chlorination of a saturated carbon | -121 |
| CCCC=Cc1cccc(OC)c1 + bromine, BrBr → CCCC(Br)C(Br)c1cccc(OC)c1 | addition of bromine to the C=C bond | -111 |
| CCCC=Cc1cccc(OC)c1 + hydrogen, [H][H] → CCCCCc1cccc(OC)c1 | hydrogenation of the C=C bond | -108 |
| CCCC=Cc1cccc(OC)c1 + hydrogen bromide, Br → CCCCC(Br)c1cccc(OC)c1 | addition of hydrogen bromide to the C=C bond | -63 |
| CCCC=Cc1cccc(OC)c1 + chlorine, ClCl → CCCC=Cc1ccc(Cl)c(OC)c1 + hydrogen chloride, Cl | chlorination of the aromatic ring | -116 |
| COC1CC([N+](=O)[O-])CO1 + chlorine, ClCl → COC1OCC([N+](=O)[O-])C1Cl + hydrogen chloride, Cl | chlorination of a saturated carbon | -105 |
| COC1CC([N+](=O)[O-])CO1 + chlorine, ClCl → O=[N+]([O-])C1COC(OCCl)C1 + hydrogen chloride, Cl | chlorination of a saturated carbon | -131 |
| COC1CC([N+](=O)[O-])CO1 + 3 hydrogen, [H][H] → COC1CC(N)CO1 + 2 water, O | reduction of the nitro group with hydrogen | -435 |